Bonds broken and formed, computed (gas phase, 298.15 K, bond dissociation enthalpies in kJ/mol, machine-learned potential, ±2 kJ/mol)

CC(C)CC(C)(C)Cl + hydrogen bromide, Br → CC(C)(Cl)Br + isobutane, CC(C)C; broken C-C in CC(C)CC(C)(C)Cl 356, Br-H in hydrogen bromide, Br 365; formed C-Br in CC(C)(Cl)Br 272, C-H in isobutane, CC(C)C 426; ΔH 721 - 698 = 23 kJ/mol

CC(C)CC(C)(C)N + hydrogen fluoride, F → CC(C)(N)CF + propane, CCC; broken C-C in CC(C)CC(C)(C)N 356, F-H in hydrogen fluoride, F 570; formed C-F in CC(C)(N)CF 476, C-H in propane, CCC 412; ΔH 926 - 888 = 38 kJ/mol

CC(C)CC(C)(C)O + hydrogen sulfide, S → CC(C)(O)CS + propane, CCC; broken C-C in CC(C)CC(C)(C)O 361, S-H in hydrogen sulfide, S 380; formed C-S in CC(C)(O)CS 323, C-H in propane, CCC 412; ΔH 741 - 735 = 6 kJ/mol